Vibrations (computed, isolated molecules, harmonic)

CCO[C@@H]1CSS[C@]1(C#CO)C(N)=O, C8H11NO3S2

Frequencies (harmonic, cm-1): 27, 49, 55, 76, 88, 94, 130, 148, 180, 233, 251, 258, 282, 311, 326, 344, 349, 376, 396, 423, 448, 485, 507, 521, 541, 602, 655, 741, 769, 825, 855, 906, 922, 944, 996, 1064, 1092, 1112, 1142, 1154, 1181, 1192, 1235, 1254, 1315, 1323, 1335, 1371, 1385, 1407, 1450, 1463, 1492, 1507, 1526, 1605, 1767, 2369, 3009, 3033, 3049, 3066, 3089, 3130, 3134, 3138, 3586, 3726, 3809
Zero-point energy: 494 kJ/mol
Entropy at 298.15 K (vibrations below 60 cm^-1 counted as 60): 535.6 J/(mol K)
Rotational constants (GHz): 0.584, 0.488, 0.385

CCO[C@@H]1Cc2c(O[C@@H]3CC[C@@H]4OCC[C@@H]4C3)c[nH]c2CO1, C17H25NO4

Frequencies (harmonic, cm-1): 19, 34, 43, 55, 68, 78, 96, 128, 134, 150, 164, 183, 231, 247, 260, 274, 276, 292, 312, 331, 360, 374, 392, 416, 445, 470, 490, 541, 573, 602, 611, 620, 662, 693, 703, 706, 727, 765, 796, 808, 823, 829, 865, 872, 917, 918, 921, 931, 964, 980, 1002, 1022, 1040, 1051, 1055, 1068, 1082, 1090, 1098, 1098, 1114, 1116, 1134, 1154, 1164, 1169, 1188, 1196, 1199, 1213, 1216, 1229, 1230, 1250, 1258, 1271, 1277, 1295, 1302, 1306, 1322, 1327, 1327, 1339, 1358, 1379, 1383, 1392, 1393, 1398, 1403, 1409, 1413, 1413, 1418, 1450, 1466, 1481, 1489, 1490, 1493, 1501, 1507, 1510, 1510, 1536, 1539, 1544, 1578, 1653, 2924, 2966, 2970, 2981, 3000, 3029, 3040, 3041, 3049, 3052, 3054, 3055, 3067, 3073, 3080, 3081, 3090, 3094, 3099, 3106, 3116, 3128, 3136, 3278, 3698
Zero-point energy: 1075 kJ/mol
Entropy at 298.15 K (vibrations below 60 cm^-1 counted as 60): 618.8 J/(mol K)
Rotational constants (GHz): 0.608, 0.107, 0.096